# Calculated torsional energies (isolated molecules, the rest relaxed at each angle, atoms numbered as in the SMILES, hydrogens last, machine-learned potential, ±0.004 eV)

## Clc1ccc(-c2cncs2)cc1

C4-C5-C6-C7 angle (degrees)	torsional energy (eV)
-150	0.000
-120	0.040
-90	0.088
-60	0.042
-30	0.000
0	0.013
30	0.000
60	0.042
90	0.088
120	0.040
150	0.000
180	0.013

## CS(=O)(=O)[C@@H]1C=CCC1

C1-S2-C5-C6 angle (degrees)	torsional energy (eV)
-150	0.075
-120	0.167
-90	0.101
-60	0.017
-30	0.071
0	0.150
30	0.079
60	0.000
90	0.113
120	0.247
150	0.166
180	0.030

## c1csc(-c2cnc[nH]2)c1

S3-C4-C5-C6 angle (degrees)	torsional energy (eV)
-150	0.000
-120	0.027
-90	0.068
-60	0.035
-30	0.003
0	0.011
30	0.003
60	0.035
90	0.068
120	0.027
150	0.000
180	0.014

## COc1ccc(C=C=O)cc1

C5-C6-C7-C8 angle (degrees)	torsional energy (eV)
-150	0.022
-120	0.075
-90	0.115
-60	0.080
-30	0.022
0	0.000
30	0.022
60	0.080
90	0.115
120	0.075
150	0.022
180	0.003